**Geometry, calculated (isolated molecules, Å, at the energy minimum)**

COCCB(C)C, C5H13BO:

Rotational constants (GHz): 3.720, 1.451, 1.435

20
C5H13BO
C 2.760 -0.233 0.180
O 1.436 -0.344 -0.285
C 0.656 -1.192 0.542
C -0.754 -1.178 -0.016
B -1.214 0.320 -0.227
C -1.231 1.321 0.982
C -1.642 0.806 -1.652
H 3.291 0.428 -0.498
H 2.789 0.186 1.191
H 3.256 -1.209 0.194
H 1.091 -2.198 0.553
H 0.672 -0.809 1.570
H -0.790 -1.762 -0.937
H -1.416 -1.666 0.708
H -0.637 2.206 0.736
H -0.883 0.924 1.934
H -2.253 1.690 1.119
H -2.075 1.804 -1.693
H -0.734 0.804 -2.266
H -2.321 0.100 -2.137

CC(=O)OCCBr, C4H7BrO2:

Rotational constants (GHz): 7.064, 0.583, 0.562

14
C4H7BrO2
C -1.119 -2.188 -0.014
C -0.774 -0.771 0.326
O -1.546 0.070 0.705
O 0.546 -0.542 0.150
C 0.989 0.785 0.474
C 0.694 1.719 -0.677
Br 1.439 3.462 -0.272
H -2.178 -2.349 0.148
H -0.864 -2.387 -1.052
H -0.535 -2.866 0.605
H 2.059 0.699 0.637
H 0.498 1.128 1.381
H 1.164 1.383 -1.595
H -0.372 1.857 -0.816

CC(=O)OCCC(F)(F)F, C5H7F3O2:

Rotational constants (GHz): 2.601, 0.738, 0.712

17
C5H7F3O2
C 0.480 -2.742 0.208
C -0.231 -1.486 0.606
O -1.410 -1.385 0.831
O 0.626 -0.448 0.676
C 0.035 0.810 1.016
C -0.697 1.444 -0.151
C 0.197 1.821 -1.301
F 0.714 0.755 -1.922
F 1.225 2.584 -0.904
F -0.480 2.520 -2.220
H 0.879 -2.621 -0.797
H -0.214 -3.573 0.237
H 1.318 -2.922 0.877
H -0.662 0.670 1.839
H 0.866 1.431 1.339
H -1.172 2.363 0.192
H -1.473 0.780 -0.524

CC(=O)OCC[SiH3], C4H10O2Si:

Rotational constants (GHz): 6.479, 0.875, 0.829

17
C4H10O2Si
C -0.456 3.015 -0.945
C -0.102 1.832 -0.094
O 0.820 1.780 0.680
O -0.954 0.813 -0.308
C -0.679 -0.388 0.438
C 0.411 -1.214 -0.210
Si 0.731 -2.826 0.691
H -1.495 3.290 -0.783
H -0.345 2.748 -1.994
H 0.198 3.843 -0.702
H -1.628 -0.919 0.445
H -0.412 -0.111 1.456
H 0.135 -1.437 -1.243
H 1.338 -0.639 -0.232
H 1.759 -3.606 -0.023
H -0.513 -3.621 0.759
H 1.191 -2.560 2.068

CSCCOC(C)=O, C5H10O2S:

Rotational constants (GHz): 2.582, 1.161, 1.041

18
C5H10O2S
C 1.549 -0.077 -1.939
S 0.631 1.339 -1.310
C 1.203 1.344 0.399
C 0.757 0.153 1.226
O -0.671 0.094 1.264
C -1.260 -0.836 0.485
C -2.746 -0.650 0.481
O -0.664 -1.694 -0.114
H 2.616 0.056 -1.770
H 1.366 -0.114 -3.010
H 1.196 -1.000 -1.488
H 2.293 1.403 0.417
H 0.810 2.262 0.834
H 1.083 0.275 2.257
H 1.148 -0.782 0.832
H -2.979 0.283 -0.028
H -3.118 -0.577 1.500
H -3.214 -1.480 -0.037